## Heats of reaction (computed, gas phase, 298.15 K, machine-learned potential, ±2 kJ/mol)

| reaction | type | heat of reaction (kJ/mol) |
| --- | --- | --- |
| C=C(O)CCO + methane, C ⇌ C=C(C)O + ethanol, CCO | exchange of groups with methane | 14 |
| C=C(O)CCO + methane, C ⇌ vinyl alcohol, C=CO + 1-propanol, CCCO | exchange of groups with methane | 38 |